## Enthalpies of isomers, calculated (gas phase, 298.15 K)

### C12H14O (±0.01 eV)

| isomer | enthalpy above the lowest of these (eV) |
| --- | --- |
| C=CC[C@@H]1O[C@H]1Cc1ccccc1 | 0.000 |
| C=CC[C@@H]1O[C@@H]1Cc1ccccc1 | 0.061 |

### C10H17NO2 (±0.02 eV)

| isomer | enthalpy above the lowest of these (eV) |
| --- | --- |
| CC(=O)[C@@H]1CCCN[C@H]2COC[C@H]21 | 0.000 |
| O/N=C/[C@@H]1CCC[C@@H]2CCOC[C@@H]21 | 1.058 |